# Geometry, calculated (isolated molecules, Å, at the energy minimum)

20
C8H8O4
C 0.94 0.09 0.17
C 2.08 -0.88 -3.18
H 0.75 0.41 -0.85
O -1.73 1.07 -0.09
C 2.52 -1.62 -0.66
C 1.80 -0.90 0.41
H -3.40 -0.16 -0.23
H 2.02 -1.23 1.42
H 0.40 1.90 1.12
H -3.33 1.27 -1.30
O 3.29 -2.53 -0.42
H -0.20 0.05 2.95
O 0.59 0.43 2.53
H -3.71 1.45 0.43
C 0.21 0.83 1.25
C -1.29 0.62 1.08
C -3.14 0.89 -0.31
C 2.27 -1.21 -2.04
H 1.92 -0.60 -4.20
O -1.97 0.11 1.93

Structure: C#CC(=O)/C=C/[C@H](O)C(=O)OC

20
C8H8O4
C -0.11 -2.15 -4.08
O 0.28 1.32 2.73
H -2.40 -0.02 0.54
H 2.09 2.67 -0.19
O 0.89 1.24 0.57
H -0.92 -0.22 3.24
H 2.41 2.28 1.52
C 1.65 2.44 0.77
C -0.47 -0.53 1.40
C 0.27 0.78 1.65
C 0.03 -1.35 -1.55
C -1.22 -0.75 -1.02
C -0.04 -1.79 -2.93
C -1.43 -0.41 0.25
H 0.99 3.24 1.10
H -2.02 -0.63 -1.74
O 1.06 -1.48 -0.91
H -0.16 -2.48 -5.09
O -1.19 -0.86 2.56
H 0.29 -1.28 1.18

Structure: C#CC(=O)/C=C\[C@H](O)C(=O)OC

17
C7H5F3O2
F -3.09 -0.23 -1.48
C 0.69 1.01 -0.18
C 3.97 1.19 1.15
H -0.96 -1.02 0.85
C -1.18 -0.69 -0.17
F -3.17 0.26 0.62
H 1.03 2.02 -0.35
O -0.75 -1.62 -1.12
C -0.59 0.69 -0.38
F -3.25 -1.80 -0.01
O 1.56 -1.15 0.35
H 0.16 -1.84 -0.86
C 1.71 0.06 0.32
H 4.87 1.64 1.49
H -1.26 1.46 -0.75
C -2.69 -0.63 -0.27
C 2.95 0.66 0.78

Structure: C#CC(=O)/C=C\[C@H](O)C(F)(F)F

17
C7H6F2O2
C 0.02 0.11 0.26
F -3.44 0.06 -0.91
H -1.86 0.78 0.97
C 0.86 -0.87 0.62
C -2.09 0.17 -1.03
C -1.47 -0.02 0.34
H 0.39 1.05 -0.12
H 3.71 2.51 -0.72
C 3.30 1.59 -0.36
H -1.76 -0.57 -1.76
O 3.07 -1.62 0.85
O -1.82 -1.29 0.84
H -2.77 -1.32 0.93
C 2.32 -0.72 0.53
H 0.51 -1.81 1.00
F -1.83 1.41 -1.49
C 2.85 0.55 0.04

Structure: C#CC(=O)/C=C/[C@H](O)C(F)F